Tautomeric equilibria (computed, isolated molecules, 298.15 K, ±1.5 kJ/mol):

{"tautomer_a": "CN=c1[nH]cccc1F", "tautomer_b": "CNc1ncccc1F", "delta_h_a_to_b_kj_per_mol": -70.0, "delta_g_a_to_b_kj_per_mol": -71.2}
{"tautomer_a": "CCNC(O)=COC", "tautomer_b": "CCNC(=O)COC", "delta_h_a_to_b_kj_per_mol": -111.1, "delta_g_a_to_b_kj_per_mol": -113.3}
{"tautomer_a": "CCN=C(O)COC", "tautomer_b": "CCNC(=O)COC", "delta_h_a_to_b_kj_per_mol": -63.7, "delta_g_a_to_b_kj_per_mol": -63.7}
{"tautomer_a": "OC=C1CCC(Br)C1", "tautomer_b": "O=CC1CCC(Br)C1", "delta_h_a_to_b_kj_per_mol": -30.4, "delta_g_a_to_b_kj_per_mol": -31.1}
{"tautomer_a": "CCNC=CC(=O)OC", "tautomer_b": "CCN=CCC(=O)OC", "delta_h_a_to_b_kj_per_mol": 24.4, "delta_g_a_to_b_kj_per_mol": 22.6}